## Vibrations of C[Si](C)(C)c1ccc(CO)c2ccc(CN)c(Br)c12, C15H20BrNOSi, computed (gas phase, harmonic)

Harmonic vibrations (cm^-1): 28, 50, 63, 75, 94, 96, 104, 122, 129, 150, 161, 172, 202, 214, 221, 234, 240, 256, 262, 278, 282, 303, 313, 342, 367, 407, 430, 468, 486, 524, 538, 563, 621, 646, 668, 684, 703, 713, 716, 728, 768, 784, 795, 806, 845, 855, 857, 857, 864, 873, 898, 925, 960, 976, 979, 1018, 1055, 1077, 1100, 1134, 1158, 1192, 1206, 1228, 1252, 1274, 1287, 1291, 1298, 1320, 1344, 1365, 1372, 1378, 1395, 1424, 1448, 1456, 1461, 1462, 1465, 1472, 1476, 1479, 1499, 1522, 1543, 1589, 1637, 1650, 1662, 3022, 3027, 3032, 3032, 3062, 3094, 3096, 3100, 3112, 3114, 3116, 3123, 3150, 3170, 3176, 3202, 3220, 3498, 3582, 3836
Zero-point energy: 199.4 kcal/mol
Entropy at 298.15 K (vibrations below 60 cm^-1 counted as 60): 633.1 J/(mol K)
Rotational constants (GHz): 0.323, 0.270, 0.161